Bonds broken and formed, calculated (isolated molecules, 298.15 K, bond dissociation enthalpies in kJ/mol, ±2 kJ/mol):

CS(=O)(=O)C1CCCC(CO)C1 + ammonia, N → CS(N)(=O)=O + hydroxymethylcyclohexane, OCC1CCCCC1; broken S-C in CS(=O)(=O)C1CCCC(CO)C1 305, N-H in ammonia, N 449; formed S-N in CS(N)(=O)=O 328, C-H in hydroxymethylcyclohexane, OCC1CCCCC1 414; ΔH 754 - 742 = 12 kJ/mol